# Conformers of C#C[C@@]1([C@@H](C)[C@H]2CCCOC2)CCC[C@]2(C(=O)O)C[C@H](C)CC[C@@H]21 (calculated, gas phase, atoms numbered as in the SMILES, hydrogens last, from a machine-learned potential, ±0.1 kcal/mol)

conformer: shape | relative energy (kcal/mol)
1: C2-C3-C4-C5 -68°; C3-C4-C6-C7 104°; C14-C15-C16-O17 -13°; C15-C16-O18-H45 179°; C2 on C3 axial; C4 on C3 equatorial; C16 on C15 axial; C19 on C15 equatorial; C23 on C24 axial; C4 on C6 equatorial; C14 on C15 axial; C16 on C15 equatorial; C21 on C20 axial; C3 on C24 equatorial | 0.00
2: C2-C3-C4-C5 147°; C3-C4-C6-C7 60°; C14-C15-C16-O17 -16°; C15-C16-O18-H45 178°; C2 on C3 axial; C4 on C3 equatorial; C16 on C15 axial; C19 on C15 equatorial; C23 on C24 axial; C4 on C6 equatorial; C14 on C15 axial; C16 on C15 equatorial; C21 on C20 axial; C3 on C24 equatorial | 2.72
3: C2-C3-C4-C5 159°; C3-C4-C6-C7 141°; C14-C15-C16-O17 172°; C15-C16-O18-H45 -176°; C2 on C3 axial; C4 on C3 equatorial; C16 on C15 axial; C19 on C15 equatorial; C23 on C24 axial; C4 on C6 equatorial; C14 on C15 axial; C16 on C15 equatorial; C21 on C20 axial; C3 on C24 equatorial | 3.83
4: C2-C3-C4-C5 -69°; C3-C4-C6-C7 103°; C14-C15-C16-O17 152°; C15-C16-O18-H45 -176° | 3.87
5: C2-C3-C4-C5 -56°; C3-C4-C6-C7 174°; C14-C15-C16-O17 -10°; C15-C16-O18-H45 178° | 4.52